Relaxed molecules, calculated positions (bohr). Atoms in the order of the SMILES, hydrogens last

CS(=O)(=O)[C@@H](C=O)C[C@@H]1CO1:

atom x y z
C1 -2.212 -3.174 -4.557
S2 -1.732 -3.077 -1.261
O3 -0.205 -5.201 -0.563
O4 -4.123 -2.665 -0.047
C5 0.122 -0.274 -0.778
C6 -1.490 1.992 -1.497
O7 -1.455 2.891 -3.590
C8 0.952 -0.230 1.987
C9 2.775 1.893 2.437
C10 2.576 3.515 4.661
O11 1.714 4.375 2.244
H12 -0.399 -3.399 -5.491
H13 -3.398 -4.820 -4.876
H14 -3.160 -1.460 -5.167
H15 1.722 -0.404 -2.071
H16 -2.736 2.718 -0.004
H17 -0.708 0.012 3.187
H18 1.824 -2.032 2.467
H19 4.608 1.717 1.535
H20 4.235 4.475 5.366
H21 1.093 3.147 6.021

CC(=O)O/C=C\[C@@H]1C[C@@H]1C(F)(F)F:

atom x y z
C1 4.262 4.305 -4.636
C2 2.231 4.831 -2.741
O3 1.527 6.877 -2.066
O4 1.242 2.620 -1.863
C5 -0.692 2.796 -0.116
C6 -1.747 0.712 0.808
C7 -1.015 -1.869 0.061
C8 -2.923 -3.984 0.113
C9 -0.765 -4.006 1.944
C10 -1.227 -3.638 4.698
F11 -1.423 -5.869 5.879
F12 -3.357 -2.358 5.193
F13 0.668 -2.384 5.809
H14 5.667 3.044 -3.823
H15 3.440 3.363 -6.268
H16 5.131 6.068 -5.209
H17 -1.232 4.694 0.391
H18 -3.248 0.966 2.165
H19 0.366 -1.952 -1.439
H20 -4.761 -3.531 0.870
H21 -2.902 -5.357 -1.392
H22 0.757 -5.326 1.620

CC(=O)NCC(S)=C=O:

atom x y z
C1 1.121 0.422 4.637
C2 1.083 0.985 1.845
O3 0.778 3.115 1.019
N4 1.449 -1.015 0.273
C5 1.249 -0.643 -2.435
C6 -1.421 -0.245 -3.320
S7 -3.600 -2.736 -3.594
C8 -2.340 2.043 -3.738
O9 -3.172 4.014 -4.179
H10 1.280 -1.586 5.050
H11 2.710 1.412 5.482
H12 -0.602 1.163 5.476
H13 1.448 -2.773 0.976
H14 2.399 0.985 -2.941
H15 2.021 -2.308 -3.364
H16 -4.404 -2.836 -1.189

N[C@@H]([SiH3])COC(F)(F)F:

atom x y z
N1 -1.284 2.285 -2.312
C2 -0.900 1.555 0.332
Si3 -4.097 1.278 1.888
C4 0.455 -0.946 0.407
O5 2.921 -0.547 -0.705
C6 4.356 -2.615 -0.909
F7 3.289 -4.405 -2.339
F8 6.530 -1.971 -1.952
F9 4.838 -3.682 1.336
H10 -2.134 3.993 -2.430
H11 0.403 2.434 -3.201
H12 0.248 2.912 1.407
H13 -5.505 3.631 1.387
H14 -5.480 -0.896 0.830
H15 -3.787 0.942 4.641
H16 0.706 -1.618 2.338
H17 -0.552 -2.349 -0.715